Computed reaction thermochemistry (gas phase, 298.15 K, machine-learned potential, ±0.6 kcal/mol):

reaction,type,heat of reaction (kcal/mol),ΔG (kcal/mol)
COC(=O)c1cscc1N + O (water) ⇌ Nc1cscc1C(=O)O + CO (methanol),reverse of the esterification with methanol,4.8,3.7
Nc1ccsc1 + O=C=O (carbon dioxide) ⇌ Nc1cscc1C(=O)O,reverse of the loss of carbon dioxide,0.6,11.8
COCC1OOCCC1Br ⇌ COCC1C=CCOO1 + Br (hydrogen bromide),reverse of the addition of hydrogen bromide to the C=C bond,18.7,7.4
COCC1OOCC(Br)C1Br ⇌ COCC1C=CCOO1 + BrBr (bromine),reverse of the addition of bromine to the C=C bond,29.7,17.8
CCC1CC1N ⇌ CC1C2C(N)C12 + [H][H] (hydrogen),reverse of the opening of the four-membered ring with hydrogen,45.5,37.3
CC1CC1CN ⇌ CC1C2C(N)C12 + [H][H] (hydrogen),reverse of the opening of the four-membered ring with hydrogen,44.7,36.6
CC(CBr)C(=N)CO ⇌ C=C(C)C(=N)CO + Br (hydrogen bromide),reverse of the addition of hydrogen bromide to the C=C bond,12.4,2.1
C=CC (propene) + CC(=N)CO ⇌ C=C(C)C(=N)CO + C (methane),reverse of the exchange of groups with methane,-6.0,-3.2
CC(=NO)C(C)C + O (water) ⇌ CC(=O)C(C)C + NO (hydroxylamine),reverse of the oxime formation,11.0,9.3
CN=C(C)C(C)C + O (water) ⇌ CC(=O)C(C)C + CN (methylamine),reverse of the imine formation with methylamine,0.1,-1.3
CCCCCC(C)OC ⇌ COC(C)CCC1CC1 + [H][H] (hydrogen),reverse of the opening of the three-membered ring with hydrogen,35.3,28.1
CC (ethane) + COCCCC1CC1 ⇌ COC(C)CCC1CC1 + C (methane),reverse of the exchange of groups with methane,-5.7,-4.7
CC(=O)O (acetic acid) + CC(C)(C)O (tert-butanol) ⇌ CC(=O)OC(C)(C)C + O (water),reverse of the hydrolysis of the C(=O)-O bond,-1.8,-0.3
CC (ethane) + CC(=O)OC(C)C ⇌ CC(=O)OC(C)(C)C + C (methane),reverse of the exchange of groups with methane,-4.4,-3.0
CC(N)=C1CCC1 + O (water) ⇌ CC(N)(O)C1CCC1,reverse of the loss of water,-13.2,-0.8
CCCCC(C)(N)O ⇌ CC(N)(O)C1CCC1 + [H][H] (hydrogen),reverse of the opening of the four-membered ring with hydrogen,33.2,26.4
CN=C(C)CC(C)OC + O (water) ⇌ COC(C)CC(C)=O + CN (methylamine),reverse of the imine formation with methylamine,-0.1,-1.3
COC(C)CC(C)=NO + O (water) ⇌ COC(C)CC(C)=O + NO (hydroxylamine),reverse of the oxime formation,11.4,9.2
CNc1cc(C)cnc1Cl + Cl (hydrogen chloride) ⇌ CNc1cncc(C)c1 + ClCl (chlorine),reverse of the chlorination of the aromatic ring,33.0,32.4
Cc1cncc(NCCl)c1 + Cl (hydrogen chloride) ⇌ CNc1cncc(C)c1 + ClCl (chlorine),reverse of the chlorination of a saturated carbon,32.2,31.6
C#CC (propyne) + CCC (propane) ⇌ C#CC(C)C (isopropylacetylene) + C (methane),reverse of the exchange of groups with methane,-3.3,-2.5
C#CC(C)(C)Cl + Cl (hydrogen chloride) ⇌ C#CC(C)C (isopropylacetylene) + ClCl (chlorine),reverse of the chlorination of a saturated carbon,29.3,28.5